Conformers, calculated (gas phase, atoms numbered as in the SMILES, hydrogens last, machine-learned potential, ±0.1 kcal/mol)

C[C@@](O)(CN)c1oc(S(N)(=O)=O)nc1N:

conformer: shape | relative energy (kcal/mol)
1: C1-C2-O3-H19 154°; C1-C2-C4-N5 -169°; C2-C4-N5-H22 -80°; C1-C2-C6-O7 -69°; O7-C8-S9-N10 -177°; hydrogen bond O3-H···N5 2.08 Å; hydrogen bond N15-H···O3 2.30 Å | 0.00
2: C1-C2-O3-H19 -67°; C1-C2-C4-N5 -174°; C2-C4-N5-H22 167°; C1-C2-C6-O7 54°; O7-C8-S9-N10 -179°; hydrogen bond N15-H···N5 2.04 Å | 1.19
3: C1-C2-O3-H19 85°; C1-C2-C4-N5 -69°; C2-C4-N5-H22 -154°; C1-C2-C6-O7 -48°; O7-C8-S9-N10 -176°; hydrogen bond O3-H···N5 2.11 Å; hydrogen bond N15-H···O3 2.23 Å | 1.24
4: C1-C2-O3-H19 153°; C1-C2-C4-N5 -168°; C2-C4-N5-H22 162°; C1-C2-C6-O7 -66°; O7-C8-S9-N10 79°; hydrogen bond O3-H···N5 2.06 Å | 1.95

C[C@@H]1CC[C@@](O)(S(N)(=O)=O)CC[C@@H]2CN[C@@H](CN)CC[C@H]21:

1: C4-C5-O6-H30 52°; C4-C5-S7-N8 -70°; C5-S7-N8-H31 117°; N15-C16-C17-N18 -63°; C16-C17-N18-H44 52° | 0.00
2: C4-C5-O6-H30 177°; C4-C5-S7-N8 -55°; C5-S7-N8-H31 -106°; N15-C16-C17-N18 -168°; C16-C17-N18-H44 72° | 0.51
3: C4-C5-O6-H30 176°; C4-C5-S7-N8 -59°; C5-S7-N8-H31 76°; N15-C16-C17-N18 -60°; C16-C17-N18-H44 -71° | 0.76
4: C4-C5-O6-H30 52°; C4-C5-S7-N8 -70°; C5-S7-N8-H31 -117°; N15-C16-C17-N18 -58°; C16-C17-N18-H44 46° | 1.46
5: C4-C5-O6-H30 52°; C4-C5-S7-N8 -71°; C5-S7-N8-H31 118°; N15-C16-C17-N18 -167°; C16-C17-N18-H44 58° | 2.19